# Conformers, computed (isolated molecules, atoms numbered as in the SMILES, hydrogens last, ±0.4 kJ/mol)

## CCBC(N)=O

conformer: shape, energy above the lowest (kJ/mol)
1: C1-C2-B3-C4 143°; C2-B3-C4-N5 91°; B3-C4-N5-H13 4°, 0.0
2: C1-C2-B3-C4 -180°; C2-B3-C4-N5 -180°; B3-C4-N5-H13 180°, 7.4
3: C1-C2-B3-C4 180°; C2-B3-C4-N5 0°; B3-C4-N5-H13 0°, 14.9

## C[Si](C)(C)[C@@H]1CCCCC[C@@H](CCS)C1

1: C1-Si2-C5-C6 -56°; C10-C11-C12-C13 -158°; C11-C12-C13-S14 -176°; C12-C13-S14-H41 -59°, 0.0
2: C1-Si2-C5-C6 -170°; C10-C11-C12-C13 -177°; C11-C12-C13-S14 63°; C12-C13-S14-H41 -70°, 0.8
3: C1-Si2-C5-C6 -175°; C10-C11-C12-C13 -60°; C11-C12-C13-S14 -58°; C12-C13-S14-H41 -60°, 1.8
4: C1-Si2-C5-C6 175°; C10-C11-C12-C13 -63°; C11-C12-C13-S14 -177°; C12-C13-S14-H41 59°, 2.8
5: C1-Si2-C5-C6 51°; C10-C11-C12-C13 -64°; C11-C12-C13-S14 -174°; C12-C13-S14-H41 -62°, 3.5

## C[Si](C)(C)[C@@H]1CCCCC[C@H](CCS)C1

1: C1-Si2-C5-C6 -175°; C10-C11-C12-C13 174°; C11-C12-C13-S14 -62°; C12-C13-S14-H41 69°, 0.0
2: C1-Si2-C5-C6 -55°; C10-C11-C12-C13 58°; C11-C12-C13-S14 178°; C12-C13-S14-H41 -60°, 0.6
3: C1-Si2-C5-C6 -55°; C10-C11-C12-C13 168°; C11-C12-C13-S14 -178°; C12-C13-S14-H41 61°, 1.8
4: C1-Si2-C5-C6 60°; C10-C11-C12-C13 65°; C11-C12-C13-S14 65°; C12-C13-S14-H41 -73°, 1.9
5: C1-Si2-C5-C6 -174°; C10-C11-C12-C13 58°; C11-C12-C13-S14 173°; C12-C13-S14-H41 178°, 2.9

## O=C[C@@H]1COC(=O)[C@H]1[C@@H]1CO1

1: O1-C2-C3-C4 -1°; C6-C8-C9-C10 -101°, 0.0
2: O1-C2-C3-C4 130°; C6-C8-C9-C10 160°, 1.1
3: O1-C2-C3-C4 -8°; C6-C8-C9-C10 -97°, 4.3
4: O1-C2-C3-C4 -138°; C6-C8-C9-C10 158°, 5.8
5: O1-C2-C3-C4 -117°; C6-C8-C9-C10 -94°, 11.7